Calculated effects of one substituent (gas phase, 298.15 K, ±0.03 eV):

Bond dissociation enthalpy:

substituent	molecule	product	bond dissociation enthalpy (eV)
carboxy	O=C(O)c1ccccc1C1CC1	O=C(O)c1cc[c]cc1C1CC1 + [H]	4.881
acetyl	CC(=O)c1ccccc1C1CC1	CC(=O)c1cc[c]cc1C1CC1 + [H]	4.882
dimethylamino	CN(C)c1ccccc1C1CC1	CN(C)c1cc[c]cc1C1CC1 + [H]	4.901
methyl	Cc1ccccc1C1CC1	Cc1cc[c]cc1C1CC1 + [H]	4.886
mercapto	Sc1ccccc1C1CC1	Sc1cc[c]cc1C1CC1 + [H]	4.906
cyano	N#Cc1ccccc1C1CC1	N#Cc1cc[c]cc1C1CC1 + [H]	4.892
methoxy	COc1ccccc1C1CC1	COc1cc[c]cc1C1CC1 + [H]	4.918
phenyl	c1ccc(-c2ccccc2C2CC2)cc1	[c]1ccc(-c2ccccc2)c(C2CC2)c1 + [H]	4.881
cyclopropyl	c1ccc(C2CC2)c(C2CC2)c1	[c]1ccc(C2CC2)c(C2CC2)c1 + [H]	4.869
benzyl	c1ccc(Cc2ccccc2C2CC2)cc1	[c]1ccc(Cc2ccccc2)c(C2CC2)c1 + [H]	4.885
methylsulfonyl	CS(=O)(=O)c1ccccc1C1CC1	CS(=O)(=O)c1cc[c]cc1C1CC1 + [H]	4.889
trifluoromethyl	FC(F)(F)c1ccccc1C1CC1	FC(F)(F)c1cc[c]cc1C1CC1 + [H]	4.892
formyl	O=Cc1ccccc1C1CC1	O=Cc1cc[c]cc1C1CC1 + [H]	4.880
aminomethyl	NCc1ccccc1C1CC1	NCc1cc[c]cc1C1CC1 + [H]	4.868
acetamido	CC(=O)Nc1ccccc1C1CC1	CC(=O)Nc1cc[c]cc1C1CC1 + [H]	4.909
tert-butyl	CC(C)(C)c1ccccc1C1CC1	CC(C)(C)c1cc[c]cc1C1CC1 + [H]	4.887
acetoxy	CC(=O)Oc1ccccc1C1CC1	CC(=O)Oc1cc[c]cc1C1CC1 + [H]	4.906
hydroxy	Oc1ccccc1C1CC1	Oc1cc[c]cc1C1CC1 + [H]	4.921
methylthio	CSc1ccccc1C1CC1	CSc1cc[c]cc1C1CC1 + [H]	4.883
ethynyl	C#Cc1ccccc1C1CC1	C#Cc1cc[c]cc1C1CC1 + [H]	4.887
bromo	Brc1ccccc1C1CC1	Brc1cc[c]cc1C1CC1 + [H]	4.903
isopropyl	CC(C)c1ccccc1C1CC1	CC(C)c1cc[c]cc1C1CC1 + [H]	4.886
vinyl	C=Cc1ccccc1C1CC1	C=Cc1cc[c]cc1C1CC1 + [H]	4.887
nitro	O=[N+]([O-])c1ccccc1C1CC1	O=[N+]([O-])c1cc[c]cc1C1CC1 + [H]	4.905
hydroxymethyl	OCc1ccccc1C1CC1	OCc1cc[c]cc1C1CC1 + [H]	4.881
ethyl	CCc1ccccc1C1CC1	CCc1cc[c]cc1C1CC1 + [H]	4.884
H	cyclopropylbenzene (c1ccc(C2CC2)cc1)	[c]1cccc(C2CC2)c1 + [H]	4.874
amino	Nc1ccccc1C1CC1	Nc1cc[c]cc1C1CC1 + [H]	4.919
chloro	Clc1ccccc1C1CC1	Clc1cc[c]cc1C1CC1 + [H]	4.905
carbamoyl	NC(=O)c1ccccc1C1CC1	NC(=O)c1cc[c]cc1C1CC1 + [H]	4.881
methoxycarbonyl	COC(=O)c1ccccc1C1CC1	COC(=O)c1cc[c]cc1C1CC1 + [H]	4.881
fluoro	Fc1ccccc1C1CC1	Fc1cc[c]cc1C1CC1 + [H]	4.892

Oxime formation with NO:

substituent	molecule	product	reaction enthalpy (eV)
bromo	O=C(CBr)c1cccc(Cc2ccccc2)c1	ON=C(CBr)c1cccc(Cc2ccccc2)c1 + O	-0.475
mercapto	O=C(CS)c1cccc(Cc2ccccc2)c1	ON=C(CS)c1cccc(Cc2ccccc2)c1 + O	-0.471
hydroxymethyl	O=C(CCO)c1cccc(Cc2ccccc2)c1	OCCC(=NO)c1cccc(Cc2ccccc2)c1 + O	-0.308
amino	NCC(=O)c1cccc(Cc2ccccc2)c1	NCC(=NO)c1cccc(Cc2ccccc2)c1 + O	-0.372
ethynyl	C#CCC(=O)c1cccc(Cc2ccccc2)c1	C#CCC(=NO)c1cccc(Cc2ccccc2)c1 + O	-0.412
fluoro	O=C(CF)c1cccc(Cc2ccccc2)c1	ON=C(CF)c1cccc(Cc2ccccc2)c1 + O	-0.455
chloro	O=C(CCl)c1cccc(Cc2ccccc2)c1	ON=C(CCl)c1cccc(Cc2ccccc2)c1 + O	-0.471
H	CC(=O)c1cccc(Cc2ccccc2)c1	CC(=NO)c1cccc(Cc2ccccc2)c1 + O	-0.326
hydroxy	O=C(CO)c1cccc(Cc2ccccc2)c1	OCC(=NO)c1cccc(Cc2ccccc2)c1 + O	-0.294
methoxy	COCC(=O)c1cccc(Cc2ccccc2)c1	COCC(=NO)c1cccc(Cc2ccccc2)c1 + O	-0.443
cyano	N#CCC(=O)c1cccc(Cc2ccccc2)c1	N#CCC(=NO)c1cccc(Cc2ccccc2)c1 + O	-0.417
aminomethyl	NCCC(=O)c1cccc(Cc2ccccc2)c1	NCCC(=NO)c1cccc(Cc2ccccc2)c1 + O	-0.402
methyl	CCC(=O)c1cccc(Cc2ccccc2)c1	CCC(=NO)c1cccc(Cc2ccccc2)c1 + O	-0.414
vinyl	C=CCC(=O)c1cccc(Cc2ccccc2)c1	C=CCC(=NO)c1cccc(Cc2ccccc2)c1 + O	-0.500
methylthio	CSCC(=O)c1cccc(Cc2ccccc2)c1	CSCC(=NO)c1cccc(Cc2ccccc2)c1 + O	-0.431
ethyl	CCCC(=O)c1cccc(Cc2ccccc2)c1	CCCC(=NO)c1cccc(Cc2ccccc2)c1 + O	-0.404